## Reaction enthalpies from bond strengths, calculated (gas phase, 298.15 K, bond dissociation enthalpies in kcal/mol, ±0.5 kcal/mol)

[O-][N+]#Cc1ccccc1 + ClCl -> Cl + [O-][N+]#Cc1ccc(Cl)cc1: ΔH -28.6 kcal/mol
  broken: H-C in [O-][N+]#Cc1ccccc1 113.3, Cl-Cl in ClCl 57.8
  formed: H-Cl in Cl 103.0, C-Cl in [O-][N+]#Cc1ccc(Cl)cc1 96.7

[O-][N+]#Cc1cccs1 + CCl -> C + [O-][N+]#Cc1sccc1Cl: ΔH -2.7 kcal/mol
  broken: H-C in [O-][N+]#Cc1cccs1 117.0, C-Cl in CCl 83.6
  formed: H-C in C 104.7, C-Cl in [O-][N+]#Cc1sccc1Cl 98.6

C=C(C)C(Cl)Cl + CCl -> C=C(C)C(C)Cl + ClCl: ΔH 16.7 kcal/mol
  broken: C-Cl in C=C(C)C(Cl)Cl 67.0, C-Cl in CCl 83.6
  formed: C-C in C=C(C)C(C)Cl 76.1, Cl-Cl in ClCl 57.8

CC(=O)C(Cl)Cl + Cl -> ClCl + CC(=O)CCl: ΔH 25.6 kcal/mol
  broken: Cl-C in CC(=O)C(Cl)Cl 69.7, Cl-H in Cl 103.0
  formed: Cl-Cl in ClCl 57.8, C-H in CC(=O)CCl 89.3